# Electron affinities of radicals, computed (isolated molecules, 298.15 K, ±0.6 kcal/mol)

| radical | anion | electron affinity (kcal/mol) |
| --- | --- | --- |
| C[C](N)C(=O)OCCN | C[C-](N)C(=O)OCCN | 24.7 |
| CC(N)C(=O)OCC[NH] | CC(N)C(=O)OCC[NH-] | 25.8 |
| CC([NH])C(=O)OCCN | CC([NH-])C(=O)OCCN | 33.3 |
| [O]OC=CCC1CC1 | [O-]OC=CCC1CC1 | 40.4 |
| COC(=O)[CH]Cc1cccc(CO)c1 | COC(=O)[CH-]Cc1cccc(CO)c1 | 44.1 |
| O=C(O)[CH]NC(=O)c1cccc(Cl)c1 | O=C(O)[CH-]NC(=O)c1cccc(Cl)c1 | 47.5 |
| COC(=O)CCc1cccc(C[O])c1 | COC(=O)CCc1cccc(C[O-])c1 | 51.1 |
| C=C[C](C=O)c1ccncc1 | C=C[C-](C=O)c1ccncc1 | 59.1 |
| O=C(O)C[N]C(=O)c1cccc(Cl)c1 | O=C(O)C[N-]C(=O)c1cccc(Cl)c1 | 92.9 |
| [O]C(=O)CNC(=O)c1cccc(Cl)c1 | O=C([O-])CNC(=O)c1cccc(Cl)c1 | 98.1 |